Calculated acidities (isolated molecules, 298.15 K, ±2 kJ/mol)

C=CC1CNC1=O:

ion formed: atom | deprotonation enthalpy (kJ/mol)
C=CC1C[N-]C1=O: N | 1490
C=C[C-]1CNC1=O: C | 1501

CC(=O)Oc1cc(F)ccc1[N+](=O)[O-]:

[CH2-]C(=O)Oc1cc(F)ccc1[N+](=O)[O-]: C | 1471

C1CCC2CCNCCC2CSC1:

C1CCC2CC[N-]CCC2CSC1: N | 1615

CC(=N)NC(C)=O:

CC(=N)[N-]C(C)=O: N | 1455
[CH2-]C(=O)NC(C)=N: C | 1530

COC(=O)c1ccc(NC(C)=O)nc1:

COC(=O)c1ccc([N-]C(C)=O)nc1: N | 1439
[CH2-]C(=O)Nc1ccc(C(=O)OC)cn1: C | 1498

COC(=O)CC#CCC(=O)O:

COC(=O)CC#CCC(=O)[O-]: O | 1418
COC(=O)[CH-]C#CCC(=O)O: C | 1426
COC(=O)CC#C[CH-]C(=O)O: C | 1458

CCCC=COC(C)=O:

[CH2-]C(=O)OC=CCCC: C | 1519

C#CC1CCN(O)CC1:

C#CC1CCN([O-])CC1: O | 1555
[C-]#CC1CCN(O)CC1: C | 1571